**Heats of reaction, calculated (isolated molecules, 298.15 K, ±0.5 kcal/mol)**

reaction: reaction enthalpy (kcal/mol), ΔG (kcal/mol)
CC=CC1CO1 + CS → SCC=CC1CO1 + C: -3.4, -1.4
C=CC1CO1 + CCS → SCC=CC1CO1 + C: -4.5, -2.7
OCC(O)C=CCS → SCC=CC1CO1 + O: 21.3, 10.8
SCCCC1CO1 → SCC=CC1CO1 + [H][H]: 28.5, 19.8
SCCC(Br)C1CO1 → SCC=CC1CO1 + Br: 17.8, 6.6
OC(CCS)C1CO1 → SCC=CC1CO1 + O: 11.6, 0.0
SCC(Br)C(Br)C1CO1 → SCC=CC1CO1 + BrBr: 29.0, 16.8
SCCC(Cl)C1CO1 → SCC=CC1CO1 + Cl: 15.4, 4.3
SCC1CC=CCC1c1ccc(Cl)cc1 → SCC=Cc1ccc(Cl)cc1 + C=CC=C: 37.8, 22.2
SCC(Cl)Cc1ccc(Cl)cc1 → SCC=Cc1ccc(Cl)cc1 + Cl: 13.9, 2.5
CC=Cc1ccc(Cl)cc1 + CS → SCC=Cc1ccc(Cl)cc1 + C: -3.5, -1.2
SCCCc1ccc(Cl)cc1 → SCC=Cc1ccc(Cl)cc1 + [H][H]: 26.6, 17.5
SCC(Br)C(Br)c1ccc(Cl)cc1 → SCC=Cc1ccc(Cl)cc1 + BrBr: 25.6, 13.3
SCCC(Cl)c1ccc(Cl)cc1 → SCC=Cc1ccc(Cl)cc1 + Cl: 12.3, 1.0
SCC=Cc1ccc(Cl)c(Cl)c1 + Cl → SCC=Cc1ccc(Cl)cc1 + ClCl: 27.2, 26.5
SCC=Cc1ccc(Cl)cc1Cl + Cl → SCC=Cc1ccc(Cl)cc1 + ClCl: 28.3, 27.7
C#CC + C=CC[SiH3] → C#CC=CC[SiH3] + C: -7.0, -5.7
C#CCC(Br)C[SiH3] → C#CC=CC[SiH3] + Br: 13.0, 2.3
C#CC=CC([SiH3])Cl + Cl → C#CC=CC[SiH3] + ClCl: 26.1, 25.6
C#CCC(O)C[SiH3] → C#CC=CC[SiH3] + O: 8.1, -3.3
C#CC(Cl)CC[SiH3] → C#CC=CC[SiH3] + Cl: 7.5, -3.0
C#CC1CC=CCC1C[SiH3] → C#CC=CC[SiH3] + C=CC=C: 35.4, 20.7
C#CCC(Cl)C[SiH3] → C#CC=CC[SiH3] + Cl: 11.2, 0.6
C#CC(Br)CC[SiH3] → C#CC=CC[SiH3] + Br: 10.0, -0.4